Distorted molecules: computed positions (Å), displacements from the relaxed shape (Å), forces (eV/Å, ±0.009) and work on the way back, half of force times distance (eV); atoms in the order of the SMILES, hydrogens last

**c1coc([C@H]2COOO2)c1**

atom x y z dx dy dz Fx Fy Fz work
C1 -0.99 2.23 -0.69 0.00 0.00 0.00 0.01 0.02 0.02 0.00
C2 -1.92 1.27 -0.89 0.00 0.00 0.00 0.00 -0.04 0.01 0.00
O3 -1.52 0.09 -0.33 0.00 0.00 0.00 -0.05 0.03 -0.03 0.00
C4 -0.31 0.33 0.24 0.00 0.00 0.00 0.05 -0.06 -0.04 0.00
C5 0.33 -0.83 0.91 0.00 0.00 0.00 0.78 -0.71 -0.32 0.00
C6 0.69 -1.97 -0.08 0.00 0.00 0.00 0.74 -1.20 0.52 0.00
O7 2.47 -2.28 0.23 0.41 -0.07 0.07 -5.17 1.59 -0.25 1.12
O8 2.52 -0.88 0.44 0.00 0.00 0.00 2.20 1.39 0.07 0.00
O9 1.59 -0.48 1.47 0.00 0.00 0.00 0.33 -0.54 0.05 0.00
C10 0.07 1.62 0.05 0.00 0.00 0.00 0.02 0.01 -0.01 0.00
H11 -1.04 3.25 -1.03 0.00 0.00 0.00 0.00 -0.01 0.01 0.00
H12 -2.87 1.25 -1.39 0.00 0.00 0.00 0.00 0.00 0.00 0.00
H13 -0.28 -1.20 1.73 0.00 0.00 0.00 -0.05 -0.10 -0.08 0.00
H14 0.17 -2.90 0.12 0.00 0.00 0.00 0.30 -0.15 0.05 0.00
H15 0.52 -1.65 -1.11 0.00 0.00 0.00 0.83 -0.21 0.01 0.00
H16 0.99 2.07 0.40 0.00 0.00 0.00 0.00 -0.01 -0.01 0.00

Sum of the work: 1.12 eV. Energy above the relaxed shape: 1.61 eV

**C#CCc1nccc(C#C)n1**

atom x y z dx dy dz Fx Fy Fz work
C1 -3.22 -1.79 -0.51 0.04 -0.02 0.17 4.27 0.91 -3.85 0.25
C2 -2.21 -1.59 -1.29 -0.05 -0.04 -0.16 -3.34 0.37 4.45 0.28
C3 -0.85 -1.18 -1.65 -0.02 0.08 0.00 0.79 -1.96 0.23 0.09
C4 0.00 -0.12 -0.83 0.16 0.04 0.03 -7.88 -2.70 -7.79 0.80
N5 -0.33 1.07 -1.34 0.05 -0.02 -0.06 1.04 0.19 -0.13 -0.03
C6 0.13 1.89 -0.49 -0.07 -0.16 0.06 -4.47 9.78 -8.15 0.87
C7 0.85 1.84 0.52 -0.13 0.06 -0.04 10.65 -1.95 12.05 0.99
C8 1.31 0.58 0.97 0.17 0.14 0.07 -6.37 -1.92 -2.89 0.78
C9 1.78 -0.08 2.04 -0.16 -0.14 0.01 -7.51 5.99 -10.35 -0.13
C10 2.45 -0.45 2.82 -0.16 -0.23 -0.16 12.19 -4.56 15.00 1.65
N11 0.27 -0.67 0.18 -0.30 -0.13 0.00 7.02 0.75 8.73 1.10
H12 -4.24 -1.86 -0.26 -0.02 0.11 0.02 -0.49 -0.24 0.30 0.01
H13 -0.90 -0.76 -2.61 0.01 0.18 0.08 0.38 -0.25 -1.52 0.08
H14 -0.22 -2.10 -1.48 -0.01 0.05 0.12 -0.54 0.60 -1.21 0.05
H15 0.03 3.05 -0.81 0.00 -0.02 0.07 -0.51 -2.38 0.51 -0.04
H16 1.58 2.67 1.24 0.13 0.11 0.10 -2.93 -1.49 -2.74 0.41
H17 3.22 -0.33 3.74 0.01 0.16 -0.08 -2.31 -1.14 -2.67 0.00

Sum of the work: 7.16 eV. Energy above the relaxed shape: 8.40 eV

**C[S@](=O)/C=C/c1ccc(Cl)cc1**

atom x y z dx dy dz Fx Fy Fz work
C1 -1.42 -3.45 1.39 -0.05 0.07 -0.03 7.95 -8.78 5.97 0.60
S2 0.22 -2.61 1.87 0.07 0.11 -0.08 -1.69 -2.91 0.26 0.23
O3 -0.24 -1.90 3.06 -0.07 0.03 -0.09 0.40 1.20 0.87 0.04
C4 0.32 -1.58 0.49 0.07 0.01 -0.09 -1.50 2.13 3.39 0.19
C5 0.13 -0.28 0.79 -0.08 0.00 -0.05 2.36 -0.31 -1.80 0.05
C6 0.50 0.80 -0.12 0.16 0.00 0.02 -2.38 -1.38 -3.82 0.23
C7 0.22 2.13 0.19 -0.02 0.01 -0.12 0.12 -2.49 5.64 0.35
C8 0.39 3.21 -0.53 0.03 0.02 0.04 -0.34 4.17 -4.11 0.05
C9 0.61 2.98 -1.95 0.02 0.04 -0.03 0.70 -2.22 2.25 0.07
Cl10 0.82 4.31 -2.95 0.07 0.05 0.07 0.05 0.72 -0.87 0.01
C11 0.81 1.65 -2.40 0.11 0.01 -0.01 -2.16 -0.03 7.17 0.15
C12 0.57 0.46 -1.53 0.00 -0.12 -0.03 1.38 7.66 2.22 0.49
H13 -2.03 -2.80 1.45 0.13 -0.04 0.06 -8.09 8.79 0.69 0.68
H14 -1.30 -3.87 0.53 -0.07 0.11 0.08 0.37 -2.32 -5.01 0.34
H15 -1.72 -4.36 2.22 -0.12 -0.09 0.05 1.19 2.68 -2.13 0.25
H16 0.46 -2.09 -0.36 0.05 -0.05 0.03 0.66 -1.35 -3.28 0.00
H17 0.14 -0.11 1.82 0.07 -0.12 -0.05 -0.69 0.67 1.79 0.11
H18 0.00 2.22 1.29 -0.06 -0.09 -0.06 0.05 0.38 -0.99 -0.01
H19 0.19 4.30 -0.18 -0.09 0.09 0.04 0.44 -2.21 -0.44 0.13
H20 0.85 1.47 -3.34 -0.03 0.01 0.10 0.74 -0.93 -6.36 0.33
H21 0.80 -0.45 -1.84 0.14 -0.02 0.04 0.45 -3.49 -1.46 -0.04

Sum of the work: 4.25 eV. Energy above the relaxed shape: 4.07 eV